# Conformers (computed, gas phase, atoms numbered as in the SMILES, hydrogens last, machine-learned potential, ±0.4 kJ/mol)

## CC(=O)Nc1nc(Br)co1

{"conformer": "1", "shape": "C1-C2-N4-C5 0°; C2-N4-C5-N6 1°", "delta_e_kj_per_mol": 0.0}
{"conformer": "2", "shape": "C1-C2-N4-C5 0°; C2-N4-C5-N6 179°", "delta_e_kj_per_mol": 6.4}
{"conformer": "3", "shape": "C1-C2-N4-C5 179°; C2-N4-C5-N6 180°", "delta_e_kj_per_mol": 10.8}
{"conformer": "4", "shape": "C1-C2-N4-C5 -178°; C2-N4-C5-N6 11°", "delta_e_kj_per_mol": 19.3}

## CCOc1nnc(C(=O)OC(=O)OC)[nH]1

{"conformer": "1", "shape": "C1-C2-O3-C4 -178°; C2-O3-C4-N5 1°; N6-C7-C8-O9 -169°; C7-C8-O10-C11 57°; C8-O10-C11-O12 23°", "delta_e_kj_per_mol": 0.0}
{"conformer": "2", "shape": "C1-C2-O3-C4 80°; C2-O3-C4-N5 2°; N6-C7-C8-O9 -169°; C7-C8-O10-C11 57°; C8-O10-C11-O12 23°", "delta_e_kj_per_mol": 0.5}
{"conformer": "3", "shape": "C1-C2-O3-C4 -179°; C2-O3-C4-N5 1°; N6-C7-C8-O9 178°; C7-C8-O10-C11 178°; C8-O10-C11-O12 102°", "delta_e_kj_per_mol": 1.8}
{"conformer": "4", "shape": "C1-C2-O3-C4 79°; C2-O3-C4-N5 2°; N6-C7-C8-O9 179°; C7-C8-O10-C11 178°; C8-O10-C11-O12 103°", "delta_e_kj_per_mol": 2.2}
{"conformer": "5", "shape": "C1-C2-O3-C4 79°; C2-O3-C4-N5 2°; N6-C7-C8-O9 174°; C7-C8-O10-C11 -39°; C8-O10-C11-O12 144°", "delta_e_kj_per_mol": 5.0}

## CSC/C=C\c1cccc(S)c1

{"conformer": "1", "shape": "C1-S2-C3-C4 176°; S2-C3-C4-C5 102°; C4-C5-C6-C7 141°; C9-C10-S11-H23 177°", "delta_e_kj_per_mol": 0.0}
{"conformer": "2", "shape": "C1-S2-C3-C4 68°; S2-C3-C4-C5 -111°; C4-C5-C6-C7 131°; C9-C10-S11-H23 -177°", "delta_e_kj_per_mol": 0.6}
{"conformer": "3", "shape": "C1-S2-C3-C4 -67°; S2-C3-C4-C5 109°; C4-C5-C6-C7 51°; C9-C10-S11-H23 2°", "delta_e_kj_per_mol": 0.8}
{"conformer": "4", "shape": "C1-S2-C3-C4 67°; S2-C3-C4-C5 -110°; C4-C5-C6-C7 -50°; C9-C10-S11-H23 178°", "delta_e_kj_per_mol": 0.8}

## C#C[C@@H]1CCC=C1F

{"conformer": "1", "shape": "differs in other angles", "delta_e_kj_per_mol": 0.0}
{"conformer": "2", "shape": "differs in other angles", "delta_e_kj_per_mol": 0.3}

## C=C[C@@H](c1cnno1)[C@H](C)N(O)B(O)O

{"conformer": "1", "shape": "C1-C2-C3-C4 126°; C2-C3-C4-C5 43°; C2-C3-C9-C10 -179°; C3-C9-N11-O12 58°; C9-N11-O12-H25 95°; hydrogen bond O14-H···O12 2.23 Å", "delta_e_kj_per_mol": 0.0}
{"conformer": "2", "shape": "C1-C2-C3-C4 -13°; C2-C3-C4-C5 86°; C2-C3-C9-C10 165°; C3-C9-N11-O12 54°; C9-N11-O12-H25 95°; hydrogen bond O14-H···O12 2.24 Å", "delta_e_kj_per_mol": 5.2}
{"conformer": "3", "shape": "C1-C2-C3-C4 122°; C2-C3-C4-C5 -130°; C2-C3-C9-C10 60°; C3-C9-N11-O12 68°; C9-N11-O12-H25 94°; hydrogen bond O14-H···O12 2.25 Å", "delta_e_kj_per_mol": 5.6}
{"conformer": "4", "shape": "C1-C2-C3-C4 116°; C2-C3-C4-C5 36°; C2-C3-C9-C10 172°; C3-C9-N11-O12 60°; C9-N11-O12-H25 -115°", "delta_e_kj_per_mol": 22.6}
{"conformer": "5", "shape": "C1-C2-C3-C4 -10°; C2-C3-C4-C5 84°; C2-C3-C9-C10 166°; C3-C9-N11-O12 54°; C9-N11-O12-H25 111°", "delta_e_kj_per_mol": 26.3}

## CCO[C@@]1(OC(F)(F)F)C[C@H](Cl)CN1

{"conformer": "1", "shape": "C1-C2-O3-C4 -166°; C2-O3-C4-O5 69°; O3-C4-O5-C6 47°; C4-O5-C6-F7 162°", "delta_e_kj_per_mol": 0.0}
{"conformer": "2", "shape": "C1-C2-O3-C4 166°; C2-O3-C4-O5 -68°; O3-C4-O5-C6 -49°; C4-O5-C6-F7 -163°", "delta_e_kj_per_mol": 4.0}
{"conformer": "3", "shape": "C1-C2-O3-C4 173°; C2-O3-C4-O5 174°; O3-C4-O5-C6 48°; C4-O5-C6-F7 39°", "delta_e_kj_per_mol": 7.1}
{"conformer": "4", "shape": "C1-C2-O3-C4 -122°; C2-O3-C4-O5 -65°; O3-C4-O5-C6 -51°; C4-O5-C6-F7 -46°", "delta_e_kj_per_mol": 9.7}
{"conformer": "5", "shape": "C1-C2-O3-C4 113°; C2-O3-C4-O5 -51°; O3-C4-O5-C6 -146°; C4-O5-C6-F7 76°", "delta_e_kj_per_mol": 10.2}